Vibrations (calculated, gas phase, harmonic)

**O=C(O)C(=O)CCO, C4H6O4**

Harmonic vibrations (cm^-1): 54, 86, 146, 191, 267, 370, 388, 453, 458, 538, 656, 699, 732, 787, 887, 963, 1056, 1079, 1103, 1202, 1230, 1261, 1381, 1401, 1420, 1433, 1441, 1514, 1756, 1844, 3035, 3050, 3091, 3119, 3673, 3831
Zero-point energy: 278.7 kJ/mol
Entropy at 298.15 K (vibrations below 60 cm^-1 counted as 60): 374.5 J/(mol K)
Rotational constants (GHz): 4.583, 1.208, 1.008

**O=C(O)C(=O)C[SiH3], C3H6O3Si**

Harmonic vibrations (cm^-1): 59, 77, 95, 152, 270, 397, 446, 517, 531, 565, 669, 688, 734, 788, 848, 888, 934, 962, 969, 1085, 1154, 1194, 1276, 1414, 1447, 1749, 1842, 2269, 2278, 2284, 3075, 3148, 3649
Zero-point energy: 230.0 kJ/mol
Entropy at 298.15 K (vibrations below 60 cm^-1 counted as 60): 378.0 J/(mol K)
Rotational constants (GHz): 3.622, 1.430, 1.172

**O=C(O)C(=O)Cc1ccc(Cl)cc1, C9H7ClO3**

Harmonic vibrations (cm^-1): 28, 45, 59, 91, 140, 196, 276, 311, 356, 368, 410, 415, 459, 512, 536, 617, 642, 656, 711, 727, 770, 804, 833, 844, 882, 952, 969, 986, 1037, 1094, 1121, 1130, 1199, 1201, 1218, 1272, 1308, 1316, 1341, 1415, 1441, 1475, 1530, 1622, 1644, 1765, 1840, 3082, 3148, 3182, 3196, 3214, 3216, 3665
Zero-point energy: 378.4 kJ/mol
Entropy at 298.15 K (vibrations below 60 cm^-1 counted as 60): 452.9 J/(mol K)
Rotational constants (GHz): 1.576, 0.331, 0.310

**O=C(O)C(=O)Cc1ccc(F)cc1, C9H7FO3**

Harmonic vibrations (cm^-1): 29, 50, 62, 99, 158, 213, 314, 343, 401, 409, 422, 428, 494, 529, 543, 618, 644, 711, 726, 736, 783, 830, 833, 853, 883, 951, 964, 982, 1036, 1093, 1122, 1179, 1200, 1218, 1269, 1273, 1312, 1322, 1342, 1416, 1452, 1474, 1551, 1644, 1657, 1764, 1839, 3083, 3148, 3185, 3199, 3218, 3219, 3665
Zero-point energy: 382.2 kJ/mol
Entropy at 298.15 K (vibrations below 60 cm^-1 counted as 60): 442.3 J/(mol K)
Rotational constants (GHz): 1.665, 0.432, 0.394